## Geometry and vibrations of O=CC[C@@H](CC1CCC1)c1ccccc1, C14H18O (calculated, gas phase, Å, at the energy minimum)

Frequencies (harmonic, cm-1): 32, 33, 62, 66, 80, 116, 146, 162, 202, 220, 260, 300, 373, 410, 412, 464, 549, 562, 628, 630, 702, 708, 714, 769, 780, 792, 812, 859, 901, 910, 923, 937, 940, 957, 967, 988, 992, 1005, 1018, 1031, 1051, 1083, 1112, 1119, 1130, 1153, 1173, 1200, 1201, 1214, 1223, 1239, 1259, 1265, 1266, 1279, 1290, 1309, 1327, 1340, 1354, 1376, 1398, 1412, 1419, 1451, 1482, 1486, 1488, 1491, 1518, 1533, 1632, 1653, 1778, 2922, 3013, 3017, 3044, 3047, 3049, 3054, 3059, 3066, 3074, 3107, 3112, 3129, 3168, 3170, 3185, 3194, 3206
Zero-point energy: 179.7 kcal/mol
Entropy at 298.15 K (vibrations below 60 cm^-1 counted as 60): 506.9 J/(mol K)
Rotational constants (GHz): 0.675, 0.449, 0.320

33
C14H18O
H 1.3747 2.7330 -0.9454
H -0.4669 -2.5313 3.8539
C -0.0090 -0.8649 -3.8641
H 1.7929 -1.9414 -3.4167
C 0.7045 2.4813 -0.1161
C 1.0774 -1.2091 -3.0697
H -0.8805 -1.4204 0.3310
C 0.5287 0.9702 0.0052
C 1.2477 -0.6114 -1.8242
H 2.0941 -0.8847 -1.2066
H 1.2283 -2.0250 1.4960
C 0.4485 -1.5063 2.0510
H -1.4698 1.4009 -1.8139
H -1.5661 0.9734 0.5247
C -0.7479 0.6719 -2.1600
H -0.1448 -1.3269 -4.8315
C -0.6221 0.6236 0.9560
H -0.4765 1.1602 1.8964
H 1.3339 4.2388 1.0718
C 1.2857 3.1352 1.1072
H -1.8103 -0.5626 3.1096
C -0.9223 0.0793 -3.4045
C -1.6756 -1.3375 2.3539
H -2.6506 -1.7120 2.0490
H 0.9096 -0.7749 2.7169
O 1.7037 2.5419 2.0722
C -0.7063 -0.8570 1.2505
H -0.2421 2.9808 -0.3465
C -0.6048 -2.3620 2.7887
H 1.4478 0.5695 0.4396
H -0.7517 -3.3205 2.2933
H -1.7707 0.3534 -4.0161
C 0.3403 0.3346 -1.3517